**Computed enthalpies of homolysis (isolated molecules, 298.15 K, some bonds left out, ±2 kJ/mol)**

**CCC(Br)C#N**

bond: radicals formed, enthalpy of homolysis (kJ/mol)
- C-C: [CH3] + [CH2]C(Br)C#N, 375.1
- C-C: [CH2]C + N#C[CH]Br, 344.7
- C-Br: CC[CH]C#N + [Br], 244.5
- C-C: CC[CH]Br + [C]#N, 479.3
- C-H: [CH2]CC(Br)C#N + [H], 427.1
- C-H: C[CH]C(Br)C#N + [H], 404.2
- C-H: CC[C](Br)C#N + [H], 376.3

**CON1CCC(O)CC1**

- C-O: [CH3] + [O]N1CCC(O)CC1, 225.8
- N-O: C[O] + OC1CC[N]CC1, 232.5
- C-O: CON1CC[CH]CC1 + [OH], 400.5
- C-H: [CH2]ON1CCC(O)CC1 + [H], 403.9
- C-H: CON1[CH]CC(O)CC1 + [H], 397.8
- C-H: CON1C[CH]C(O)CC1 + [H], 421.9
- C-H: CON1CC[C](O)CC1 + [H], 395.0
- O-H: CON1CCC([O])CC1 + [H], 443.3

**CC(=O)ON1C=CCC1**

- C-O: C[C]=O + [O]N1C=CCC1, 256.8
- N-O: CC([O])=O + C1=C[N]CC1, 154.5
- C-H: [CH2]C(=O)ON1C=CCC1 + [H], 411.6
- C-H: CC(=O)ON1[C]=CCC1 + [H], 488.0
- C-H: CC(=O)ON1C=[C]CC1 + [H], 487.2
- C-H: CC(=O)ON1C=C[CH]C1 + [H], 349.0
- C-H: CC(=O)ON1[CH]CC=C1 + [H], 399.5

**C#CCCCCC(C)C**

- C-C: [C]#C + [CH2]CCCC(C)C, 524.1
- C-C: C#C[CH2] + [CH2]CCC(C)C, 328.9
- C-C: C#CC[CH2] + [CH2]CC(C)C, 376.1
- C-C: C#CCC[CH2] + [CH2]C(C)C, 371.9
- C-C: C#CCCC[CH2] + C[CH]C, 364.7
- C-C: C#CCCCC[CH]C + [CH3], 369.8
- C-H: [C]#CCCCCC(C)C + [H], 556.9
- C-H: C#C[CH]CCCC(C)C + [H], 372.0
- C-H: C#CC[CH]CCC(C)C + [H], 417.9
- C-H: C#CCC[CH]CC(C)C + [H], 413.0
- C-H: C#CCCC[CH]C(C)C + [H], 414.4
- C-H: C#CCCCC[C](C)C + [H], 404.7
- C-H: C#CCCCCC([CH2])C + [H], 425.8

**ONc1cccnc1**

- N-O: [OH] + [NH]c1cccnc1, 209.4
- C-N: [NH]O + [c]1cccnc1, 352.6
- O-H: [O]Nc1cccnc1 + [H], 300.9
- N-H: O[N]c1cccnc1 + [H], 310.0
- C-H: ONc1[c]ccnc1 + [H], 472.7
- C-H: ONc1c[c]cnc1 + [H], 472.7
- C-H: ONc1cc[c]nc1 + [H], 453.7
- C-H: ONc1[c]nccc1 + [H], 444.1

**BrCCCC1CO1**

- C-Br: [Br] + [CH2]CCC1CO1, 299.5
- C-C: [CH2]Br + [CH2]CC1CO1, 378.0
- C-C: [CH2]CBr + [CH2]C1CO1, 358.0
- C-C: [CH2]CCBr + [CH]1CO1, 404.3
- C-H: Br[CH]CCC1CO1 + [H], 413.4
- C-H: BrC[CH]CC1CO1 + [H], 404.8
- C-H: BrCC[CH]C1CO1 + [H], 405.9
- C-H: BrCCC[C]1CO1 + [H], 428.6
- C-H: BrCCCC1[CH]O1 + [H], 435.2

**NCc1ncccc1O**

- C-N: [NH2] + [CH2]c1ncccc1O, 334.5
- C-C: [CH2]N + Oc1[c]nccc1, 403.7
- C-O: NCc1[c]cccn1 + [OH], 488.0
- N-H: [NH]Cc1ncccc1O + [H], 423.3
- C-H: N[CH]c1ncccc1O + [H], 342.5
- C-H: NCc1n[c]ccc1O + [H], 453.7
- C-H: NCc1nc[c]cc1O + [H], 472.1
- C-H: NCc1ncc[c]c1O + [H], 477.3
- O-H: NCc1ncccc1[O] + [H], 385.6

**CSC(N)C(=O)OCF**

- C-S: [CH3] + NC([S])C(=O)OCF, 316.7
- C-S: C[S] + N[CH]C(=O)OCF, 223.3
- C-N: CS[CH]C(=O)OCF + [NH2], 305.7
- C-C: CS[CH]N + O=[C]OCF, 348.8
- C-O: CSC(N)[C]=O + [O]CF, 397.4
- C-F: [CH2]OC(=O)C(N)SC + [F], 481.0
- C-H: [CH2]SC(N)C(=O)OCF + [H], 397.0
- C-H: CS[C](N)C(=O)OCF + [H], 331.0
- N-H: CSC([NH])C(=O)OCF + [H], 425.8
- C-H: CSC(N)C(=O)O[CH]F + [H], 426.9